Conformers, calculated (isolated molecules, atoms numbered as in the SMILES, hydrogens last, machine-learned potential, ±0.1 kcal/mol):

C#CCC(=O)N[C@H]1C[C@H](C(=O)O)[C@H](Cl)C[C@H]1C(C)(C)C

| conformer | shape | relative energy (kcal/mol) |
| --- | --- | --- |
| 1 | C2-C3-C4-O5 178°; C3-C4-N6-C7 180°; C4-N6-C7-C8 85°; C8-C9-C10-O11 0°; C9-C10-O12-H29 179°; N6 on C7 axial; C10 on C9 equatorial; Cl14 on C13 axial; C17 on C16 equatorial | 0.00 |
| 2 | C2-C3-C4-O5 178°; C3-C4-N6-C7 -180°; C4-N6-C7-C8 82°; C8-C9-C10-O11 -175°; C9-C10-O12-H29 180°; N6 on C7 axial; C10 on C9 equatorial; Cl14 on C13 axial; C17 on C16 equatorial | 0.53 |
| 3 | C2-C3-C4-O5 -105°; C3-C4-N6-C7 3°; C4-N6-C7-C8 81°; C8-C9-C10-O11 3°; C9-C10-O12-H29 180°; N6 on C7 axial; C10 on C9 equatorial; Cl14 on C13 axial; C17 on C16 equatorial | 5.39 |

C#CCC(=O)N[C@H]1C[C@H](C(=O)O)[C@H](Cl)C[C@@H]1C(C)(C)C

| conformer | shape | relative energy (kcal/mol) |
| --- | --- | --- |
| 1 | C2-C3-C4-O5 180°; C3-C4-N6-C7 -177°; C4-N6-C7-C8 80°; C8-C9-C10-O11 -81°; C9-C10-O12-H29 -176°; N6 on C7 equatorial; C10 on C9 axial; Cl14 on C13 equatorial; C17 on C16 equatorial | 0.00 |
| 2 | C2-C3-C4-O5 179°; C3-C4-N6-C7 -177°; C4-N6-C7-C8 81°; C8-C9-C10-O11 -75°; C9-C10-O12-H29 -177°; N6 on C7 equatorial; C10 on C9 axial; Cl14 on C13 equatorial; C17 on C16 equatorial | 0.00 |
| 3 | C2-C3-C4-O5 175°; C3-C4-N6-C7 -176°; C4-N6-C7-C8 88°; C8-C9-C10-O11 105°; C9-C10-O12-H29 178°; N6 on C7 equatorial; C10 on C9 axial; Cl14 on C13 equatorial; C17 on C16 equatorial | 1.43 |
| 4 | C2-C3-C4-O5 178°; C3-C4-N6-C7 179°; C4-N6-C7-C8 112°; C8-C9-C10-O11 -50°; C9-C10-O12-H29 179° | 3.29 |

C#CCC(=O)N[C@H]1C[C@H](C(=O)O)[C@@H](Cl)C[C@H]1C(C)(C)C

| conformer | shape | relative energy (kcal/mol) |
| --- | --- | --- |
| 1 | C2-C3-C4-O5 178°; C3-C4-N6-C7 -179°; C4-N6-C7-C8 85°; C8-C9-C10-O11 -76°; C9-C10-O12-H29 -177°; N6 on C7 axial; C10 on C9 equatorial; Cl14 on C13 equatorial; C17 on C16 equatorial | 0.00 |
| 2 | C2-C3-C4-O5 178°; C3-C4-N6-C7 -179°; C4-N6-C7-C8 84°; C8-C9-C10-O11 102°; C9-C10-O12-H29 179°; N6 on C7 axial; C10 on C9 equatorial; Cl14 on C13 equatorial; C17 on C16 equatorial | 0.71 |
| 3 | C2-C3-C4-O5 178°; C3-C4-N6-C7 -179°; C4-N6-C7-C8 103°; C8-C9-C10-O11 103°; C9-C10-O12-H29 179°; N6 on C7 axial; C10 on C9 equatorial; Cl14 on C13 equatorial; C17 on C16 equatorial | 0.74 |